## Vibrations (computed, gas phase, harmonic)

### C=CN1C[C@@H](N)[C@@H](S(=O)(=O)COCS)[C@]1(NC(C)=O)OC, C11H21N3O5S2

Vibrational wavenumbers, cm⁻¹: 18, 28, 37, 51, 69, 82, 90, 97, 110, 112, 143, 153, 165, 189, 193, 210, 224, 233, 242, 247, 254, 289, 295, 302, 333, 340, 354, 368, 385, 430, 459, 480, 497, 532, 550, 568, 597, 619, 648, 677, 693, 730, 763, 778, 788, 818, 842, 860, 887, 916, 927, 935, 963, 997, 1000, 1003, 1025, 1037, 1041, 1061, 1072, 1077, 1108, 1134, 1138, 1174, 1184, 1186, 1211, 1221, 1229, 1258, 1262, 1281, 1283, 1290, 1316, 1329, 1334, 1342, 1368, 1380, 1383, 1393, 1398, 1442, 1450, 1469, 1471, 1480, 1494, 1501, 1503, 1518, 1523, 1526, 1673, 1685, 1770, 2709, 3014, 3026, 3030, 3048, 3054, 3060, 3102, 3106, 3108, 3120, 3124, 3132, 3152, 3168, 3174, 3200, 3269, 3482, 3587, 3623
Zero-point energy: 212.8 kcal/mol
Entropy at 298.15 K (vibrations below 60 cm^-1 counted as 60): 674.3 J/(mol K)
Rotational constants (GHz): 0.425, 0.179, 0.165

### C=CN1C[C@@H](N)[C@H](S(=O)(=O)COCS)[C@@]1(NC(C)=O)OC, C11H21N3O5S2

Vibrational wavenumbers, cm⁻¹: 26, 32, 52, 57, 73, 83, 87, 102, 110, 125, 140, 161, 180, 185, 200, 210, 228, 237, 252, 285, 287, 304, 316, 325, 339, 357, 369, 397, 407, 441, 461, 477, 500, 509, 530, 554, 575, 608, 638, 658, 699, 735, 752, 772, 795, 805, 832, 855, 871, 898, 917, 925, 972, 982, 991, 996, 1017, 1034, 1060, 1063, 1067, 1085, 1105, 1135, 1138, 1167, 1181, 1189, 1200, 1208, 1224, 1249, 1268, 1272, 1298, 1308, 1310, 1320, 1334, 1336, 1361, 1364, 1372, 1383, 1403, 1434, 1462, 1466, 1480, 1482, 1484, 1493, 1495, 1513, 1521, 1539, 1650, 1686, 1757, 2698, 3026, 3041, 3047, 3054, 3072, 3096, 3127, 3132, 3133, 3141, 3148, 3156, 3164, 3172, 3172, 3189, 3268, 3504, 3595, 3612
Zero-point energy: 213.2 kcal/mol
Entropy at 298.15 K (vibrations below 60 cm^-1 counted as 60): 666.6 J/(mol K)
Rotational constants (GHz): 0.410, 0.204, 0.178

### C=CN1C[C@@H](N)[C@H](S(=O)(=O)COCS)[C@]1(NC(C)=O)OC, C11H21N3O5S2

Vibrational wavenumbers, cm⁻¹: 22, 27, 31, 40, 54, 57, 82, 94, 110, 123, 134, 141, 164, 182, 198, 208, 218, 226, 243, 266, 282, 307, 308, 323, 331, 351, 363, 393, 396, 406, 435, 448, 477, 497, 529, 558, 562, 581, 635, 673, 695, 739, 746, 761, 796, 806, 834, 850, 896, 913, 939, 947, 971, 993, 1003, 1014, 1031, 1056, 1060, 1067, 1073, 1095, 1128, 1135, 1150, 1164, 1178, 1188, 1193, 1212, 1231, 1242, 1264, 1278, 1304, 1310, 1317, 1330, 1336, 1356, 1366, 1372, 1387, 1391, 1404, 1440, 1460, 1468, 1473, 1481, 1483, 1494, 1503, 1508, 1520, 1533, 1672, 1687, 1736, 2698, 3014, 3039, 3056, 3057, 3063, 3091, 3097, 3107, 3136, 3141, 3148, 3161, 3163, 3165, 3172, 3184, 3268, 3496, 3585, 3652
Zero-point energy: 212.9 kcal/mol
Entropy at 298.15 K (vibrations below 60 cm^-1 counted as 60): 678.4 J/(mol K)
Rotational constants (GHz): 0.415, 0.207, 0.180

### C=CN1C[C@@]2(C(C)(C)C)[C@@H](C[C@H]2C(=O)S)S1, C12H19NOS2

Vibrational wavenumbers, cm⁻¹: 40, 48, 77, 90, 105, 153, 173, 193, 220, 242, 264, 271, 284, 319, 322, 348, 353, 368, 385, 392, 420, 432, 443, 461, 465, 493, 541, 587, 662, 674, 688, 708, 749, 814, 820, 832, 873, 895, 936, 944, 951, 965, 977, 991, 1002, 1013, 1036, 1048, 1075, 1079, 1101, 1114, 1146, 1162, 1193, 1223, 1244, 1249, 1257, 1265, 1273, 1329, 1343, 1353, 1359, 1403, 1406, 1407, 1436, 1455, 1484, 1488, 1492, 1504, 1510, 1518, 1528, 1534, 1661, 1756, 2708, 3014, 3032, 3035, 3044, 3046, 3092, 3104, 3107, 3110, 3114, 3116, 3119, 3120, 3154, 3173, 3191, 3192, 3266
Zero-point energy: 183.2 kcal/mol
Entropy at 298.15 K (vibrations below 60 cm^-1 counted as 60): 540.3 J/(mol K)
Rotational constants (GHz): 0.526, 0.397, 0.325

### C=CN1C[C@@]2(F)CCCC[C@@H]2CC[C@H]1B(O)O, C12H21BFNO2

Vibrational wavenumbers, cm⁻¹: 32, 45, 70, 111, 121, 157, 185, 205, 220, 252, 270, 290, 296, 298, 320, 346, 395, 418, 425, 441, 484, 504, 520, 562, 584, 603, 633, 643, 675, 689, 712, 767, 778, 816, 851, 852, 870, 896, 920, 957, 969, 990, 995, 1003, 1017, 1033, 1042, 1068, 1094, 1097, 1101, 1120, 1144, 1158, 1167, 1187, 1208, 1224, 1226, 1263, 1274, 1297, 1306, 1317, 1326, 1339, 1358, 1372, 1379, 1380, 1384, 1392, 1396, 1402, 1405, 1417, 1431, 1435, 1473, 1481, 1486, 1488, 1493, 1496, 1505, 1508, 1667, 2986, 2989, 3015, 3025, 3029, 3030, 3035, 3037, 3044, 3074, 3076, 3078, 3083, 3084, 3091, 3094, 3172, 3181, 3267, 3746, 3843
Zero-point energy: 208.0 kcal/mol
Entropy at 298.15 K (vibrations below 60 cm^-1 counted as 60): 525.6 J/(mol K)
Rotational constants (GHz): 0.905, 0.299, 0.263

### C=CN1C[C@@H]2C[C@@]3(C(F)F)CCCC[C@@H]3N[C@H]2[C@@H](C(N)=O)C1, C16H25F2N3O

Vibrational wavenumbers, cm⁻¹: 37, 47, 56, 67, 81, 107, 125, 133, 148, 189, 199, 222, 252, 282, 293, 298, 307, 315, 334, 349, 363, 372, 420, 438, 481, 486, 502, 525, 537, 547, 567, 575, 610, 613, 623, 638, 686, 699, 747, 771, 794, 804, 821, 850, 857, 867, 883, 897, 921, 962, 972, 979, 989, 996, 1030, 1053, 1067, 1071, 1079, 1092, 1097, 1112, 1122, 1133, 1141, 1148, 1155, 1168, 1175, 1185, 1205, 1217, 1222, 1247, 1255, 1276, 1288, 1289, 1297, 1317, 1322, 1332, 1334, 1351, 1356, 1368, 1372, 1376, 1384, 1388, 1394, 1404, 1406, 1416, 1422, 1430, 1434, 1437, 1470, 1492, 1495, 1497, 1508, 1513, 1513, 1520, 1521, 1635, 1678, 1752, 2962, 3017, 3023, 3023, 3026, 3028, 3035, 3038, 3038, 3042, 3053, 3067, 3080, 3082, 3084, 3085, 3090, 3104, 3138, 3165, 3177, 3266, 3542, 3560, 3674
Zero-point energy: 257.3 kcal/mol
Entropy at 298.15 K (vibrations below 60 cm^-1 counted as 60): 601.0 J/(mol K)
Rotational constants (GHz): 0.421, 0.221, 0.171